Effects of one substituent (calculated, isolated molecules, 298.15 K, ±2 kJ/mol)

**Bond dissociation enthalpy**

substituent,molecule,product,bond dissociation enthalpy (kJ/mol)
nitro,CN(C[N+](=O)[O-])C(=O)CP(C)C,CN(C[N+](=O)[O-])C(=O)[CH]P(C)C + [H],379.4
trifluoromethyl,CN(CC(F)(F)F)C(=O)CP(C)C,CN(CC(F)(F)F)C(=O)[CH]P(C)C + [H],381.9
H,CN(C)C(=O)CP(C)C,CN(C)C(=O)[CH]P(C)C + [H],383.8
ethynyl,C#CCN(C)C(=O)CP(C)C,C#CCN(C)C(=O)[CH]P(C)C + [H],384.5
allyl,C=CCCN(C)C(=O)CP(C)C,C=CCCN(C)C(=O)[CH]P(C)C + [H],384.7
acetyl,CC(=O)CN(C)C(=O)CP(C)C,CC(=O)CN(C)C(=O)[CH]P(C)C + [H],385.2

**Proton affinity**

substituent,molecule,product,proton affinity (kJ/mol)
trifluoromethyl,O=C(NCS)c1cccc(C(F)(F)F)c1,[OH+]=C(NCS)c1cccc(C(F)(F)F)c1,868.8
fluoro,O=C(NCS)c1cccc(F)c1,[OH+]=C(NCS)c1cccc(F)c1,877.7
chloro,O=C(NCS)c1cccc(Cl)c1,[OH+]=C(NCS)c1cccc(Cl)c1,878.4
hydroxy,O=C(NCS)c1cccc(O)c1,Oc1cccc(C(=[OH+])NCS)c1,892.8
vinyl,C=Cc1cccc(C(=O)NCS)c1,C=Cc1cccc(C(=[OH+])NCS)c1,895.8
acetoxy,CC(=O)Oc1cccc(C(=O)NCS)c1,CC(=O)Oc1cccc(C(=[OH+])NCS)c1,898.2
methyl,Cc1cccc(C(=O)NCS)c1,Cc1cccc(C(=[OH+])NCS)c1,898.8
methoxy,COc1cccc(C(=O)NCS)c1,COc1cccc(C(=[OH+])NCS)c1,900.3
amino,Nc1cccc(C(=O)NCS)c1,Nc1cccc(C(=[OH+])NCS)c1,905.7
benzyl,O=C(NCS)c1cccc(Cc2ccccc2)c1,[OH+]=C(NCS)c1cccc(Cc2ccccc2)c1,908.4
acetamido,CC(=O)Nc1cccc(C(=O)NCS)c1,CC(=O)Nc1cccc(C(=[OH+])NCS)c1,909.6
dimethylamino,CN(C)c1cccc(C(=O)NCS)c1,CN(C)c1cccc(C(=[OH+])NCS)c1,916.6

substituent,molecule,product,proton affinity (kJ/mol)
fluoro,CN(C=O)CF,CN(C=[OH+])CF,846.0
4-nitrophenyl,CN(C=O)Cc1ccc([N+](=O)[O-])cc1,CN(C=[OH+])Cc1ccc([N+](=O)[O-])cc1,868.0
4-fluorophenyl,CN(C=O)Cc1ccc(F)cc1,CN(C=[OH+])Cc1ccc(F)cc1,888.2
acetyl,CC(=O)CN(C)C=O,CC(=O)CN(C)C=[OH+],891.8
dihydroxyboryl,CN(C=O)CB(O)O,CN(C=[OH+])CB(O)O,893.0
silyl,CN(C=O)C[SiH3],CN(C=[OH+])C[SiH3],894.6
methyl,CCN(C)C=O,CCN(C)C=[OH+],894.7
cyclopropyl,CN(C=O)CC1CC1,CN(C=[OH+])CC1CC1,900.4
4-methoxyphenyl,COc1ccc(CN(C)C=O)cc1,COc1ccc(CN(C)C=[OH+])cc1,911.1
trimethylsilyl,CN(C=O)C[Si](C)(C)C,CN(C=[OH+])C[Si](C)(C)C,914.7
2-hydroxyethyl,CN(C=O)CCCO,CN(C=[OH+])CCCO,917.0
2-oxopropyl,CC(=O)CCN(C)C=O,CC(=O)CCN(C)C=[OH+],928.2